Relaxed molecules, calculated positions (nm). Atoms in no particular order

atom x y z
H1 0.1420 0.2189 0.1271
C2 -0.0779 0.0217 -0.0553
C3 0.1054 0.1489 0.0533
C4 -0.0041 -0.1067 -0.0838
C5 -0.1270 0.1797 0.1358
H6 -0.2016 0.2346 0.0780
H7 -0.1865 0.0205 -0.0623
H8 0.1777 0.1043 -0.0137
C9 0.0394 -0.2341 -0.0234
C10 0.0021 -0.0170 -0.1768
H11 -0.1805 0.1020 0.1909
O12 0.1371 -0.3018 -0.0999
H13 0.2095 -0.2408 -0.1153
C14 -0.0246 0.1189 0.0449
H15 0.0419 0.0186 -0.2699
H16 0.0744 -0.2139 0.0784
H17 -0.0816 0.2480 0.2073
H18 -0.0456 -0.3018 -0.0154

Bonds of each atom but hydrogen, with their lengths:
C2: C4 0.1508, H7 0.1088, C10 0.1505, C14 0.1494
C3: H1 0.1081, H8 0.1082, C14 0.1337
C4: C2 0.1508, C9 0.1476, C10 0.1294
C5: H6 0.1092, H11 0.1092, C14 0.1498, H17 0.1088
C9: C4 0.1476, O12 0.1414, H16 0.1095, H18 0.1090
C10: C2 0.1505, C4 0.1294, H15 0.1073
O12: C9 0.1414, H13 0.0959
C14: C2 0.1494, C3 0.1337, C5 0.1498

Double bonds: C3=C14, C4=C10

SMILES: C=C(C)[C@H]1C=C1CO

Atoms in the order of the SMILES: C3, C14, C5, C2, C10, C4, C9, O12


atom x y z
H1 0.1937 0.3825 0.1165
Si2 -0.3754 -0.3178 -0.2062
P3 0.2087 0.1472 0.1884
H4 -0.1750 -0.1058 -0.2284
H5 0.1451 0.1821 -0.0536
H6 -0.2947 -0.3559 0.0298
C7 -0.0371 -0.0057 -0.1079
C8 0.0338 0.0182 0.0163
H9 0.0131 -0.0457 0.1013
H10 0.3875 0.2315 0.0413
H11 -0.5126 -0.2680 -0.1840
H12 0.4446 0.2004 0.2063
H13 -0.1268 -0.1976 0.0639
C14 0.1237 0.1171 0.0313
H15 -0.3834 -0.4628 -0.2331
C16 -0.1300 -0.1014 -0.1301
C17 0.1708 0.3263 0.2072
C18 -0.2725 -0.2905 -0.0540
H19 0.0653 0.3388 0.2312
C20 0.3811 0.1631 0.1261
H21 -0.3196 -0.2505 -0.3250
H22 0.2295 0.3668 0.2896
C23 -0.1753 -0.1991 -0.0330
H24 0.4182 0.0653 0.0959
H25 -0.0127 0.0612 -0.1896

Bonds of each atom but hydrogen, with their lengths:
Si2: H11 0.1476, H15 0.1477, C18 0.1857, H21 0.1475
P3: C14 0.1811, C17 0.1840, C20 0.1840
C7: C8 0.1450, C16 0.1352, H25 0.1084
C8: C7 0.1450, H9 0.1083, C14 0.1345
C14: P3 0.1811, H5 0.1090, C8 0.1345
C16: H4 0.1082, C7 0.1352, C23 0.1450
C17: H1 0.1091, P3 0.1840, H19 0.1089, H22 0.1090
C18: Si2 0.1857, H6 0.1086, C23 0.1351
C20: P3 0.1840, H10 0.1091, H12 0.1089, H24 0.1089
C23: H13 0.1084, C16 0.1450, C18 0.1351

Double bonds: C7=C16, C8=C14, C18=C23

C14=C8 E: P3 and C7 on opposite sides
C7=C16 Z: C8 and C23 on the same side
C23=C18 Z: C16 and Si2 on the same side

SMILES: CP(C)/C=C/C=C\C=C/[SiH3]

Atoms in the order of the SMILES: C20, P3, C17, C14, C8, C7, C16, C23, C18, Si2